# Geometry, calculated (gas phase, Å, at the energy minimum)

## CN(C)c1nsnc1C[C@H](CO)[C@H](O)[C@@]12CCCC[C@H]1CC2, C16H27N3O2S

49
CN(C)c1nsnc1C[C@H](CO)[C@H](O)[C@@]12CCCC[C@H]1CC2
C 3.776 1.383 -2.059
C -3.779 -1.779 2.682
H 2.422 1.454 -3.729
C 1.700 -1.816 -0.275
H 3.620 -2.056 0.927
H 4.955 0.885 -0.314
H 4.449 0.739 -2.635
N -0.706 1.694 2.336
H 2.256 -0.891 -2.938
C -2.383 0.126 2.331
H 3.686 -0.985 -1.235
N -3.376 -0.692 1.802
H -0.637 0.955 -1.696
H -4.290 -1.417 3.580
H 4.127 2.406 -2.203
C 3.899 0.979 -0.575
H -2.636 1.288 -0.299
C 1.685 -0.109 -2.430
H 2.050 -2.577 -0.973
H -5.108 -0.683 0.642
C 2.361 1.259 -2.656
H 0.688 -0.107 -2.873
S -0.782 1.062 3.840
H -4.453 -2.429 2.127
H 3.446 1.724 0.072
C 2.858 -1.331 0.646
N -2.008 0.019 3.595
H -4.234 0.844 0.644
H -1.417 -1.383 0.083
H 0.775 2.129 0.870
C -1.296 -0.892 -0.887
C 3.189 -0.350 -0.489
C 0.722 0.466 -0.112
H -5.184 0.379 2.064
H -2.905 -2.344 2.992
C -0.697 0.492 -0.708
H 2.480 -0.842 1.543
O 1.170 1.810 0.049
H 0.659 0.013 0.882
H 1.727 2.034 -2.226
H -2.971 -1.599 -1.583
H -0.642 -1.506 -1.510
C -4.538 0.007 1.261
C -1.615 1.096 1.585
H -1.331 2.430 -0.014
C 1.710 -0.393 -0.935
H 0.783 -2.157 0.202
C -1.639 1.395 0.117
O -2.565 -0.734 -1.518

Rotational constants (GHz): 0.457, 0.176, 0.155

## NC(=O)CCCC[N+](=O)[O-], C5H10N2O3

20
NC(=O)CCCC[N+](=O)[O-]
C 1.271 0.073 0.179
O 0.414 2.036 -0.889
H 1.009 0.526 1.133
H 0.284 -1.769 0.640
H -1.797 -1.428 -0.600
H -1.196 1.156 0.918
N 2.237 1.083 -1.812
H 0.609 -1.561 -1.066
O -0.854 -0.266 2.824
H 3.005 0.447 -1.721
H 2.264 -0.364 0.282
C -1.750 0.243 0.733
H 2.282 1.806 -2.507
H -1.202 0.078 -1.292
O -2.461 -1.513 2.074
C -1.161 -0.563 -0.412
C 1.268 1.167 -0.863
N -1.692 -0.568 1.986
C 0.270 -1.037 -0.171
H -2.802 0.454 0.562

Rotational constants (GHz): 2.994, 0.677, 0.674

## COC[C@H](CF)C(=O)O, C5H9FO3

18
COC[C@H](CF)C(=O)O
H -1.265 -1.048 2.476
O 2.187 -0.454 0.652
C 1.787 -0.368 -0.621
H 1.490 -0.086 1.225
C 0.464 0.354 -0.855
H 0.778 0.405 -2.987
H -0.232 -0.944 -2.442
H 0.651 1.424 -0.728
H -0.770 0.406 3.374
O 2.446 -0.822 -1.518
C 0.012 0.106 -2.280
C -0.614 -0.045 0.140
F -1.133 0.854 -2.526
C -1.151 0.038 2.428
O -0.218 0.402 1.428
H -1.562 0.419 -0.139
H -0.748 -1.133 0.149
H -2.123 0.492 2.225

Rotational constants (GHz): 1.781, 1.300, 0.786